Calculated tautomers (gas phase, 298.15 K, ±1.5 to 3 kJ/mol)

tautomer A,tautomer B,ΔH (A to B) (kJ/mol),ΔG (A to B) (kJ/mol)
CC(=O)CNC(=O)OCC=O,CC(O)=CNC(=O)OC=CO,75,80
CC(=O)CNC(=O)OCC=O,CC(O)=CN=C(O)OC=CO,147,148
CC(=O)CNC(=O)OCC=O,C=C(O)CNC(=O)OCC=O,47,54
CC(=O)CNC(=O)OCC=O,C=C(O)CN=C(O)OCC=O,130,136
O=CCC(Br)CCCl,OC=CC(Br)CCCl,29,30
NC(=O)C1CCC(S)C1,N=C(O)C1CCC(S)C1,51,50
NC(=O)C1CCC(S)C1,NC(O)=C1CCC(S)C1,93,91
COC(NC(=O)c1ccccc1)c1ccccc1,COC(N=C(O)c1ccccc1)c1ccccc1,46,47